**Calculated proton affinities (gas phase, 298.15 K, ±2 kJ/mol)**

ClCOc1cccc(-c2ccccc2)c1

ion formed: atom; proton affinity (kJ/mol)
ClC[OH+]c1cccc(-c2ccccc2)c1: O; 760

COC(=O)CC(=O)OCCO

COC(=O)CC(=[OH+])OCCO: O; 881
COC(=[OH+])CC(=O)OCCO: O; 879
COC(=O)CC(=O)OCC[OH2+]: O; 874

NCCC=CC(=O)CC=O

[NH3+]CCC=CC(=O)CC=O: N; 973
NCCC=CC(=[OH+])CC=O: O; 893